Bonds broken and formed (calculated, gas phase, 298.15 K, bond dissociation enthalpies in kcal/mol, machine-learned potential, ±0.7 kcal/mol)

COCc1ccc(-c2ccc([N+](=O)[O-])cc2)[nH]1 + S (hydrogen sulfide) -> O=[N+]([O-])c1ccc(S)cc1 + COCc1ccc[nH]1
Broken: C-C in COCc1ccc(-c2ccc([N+](=O)[O-])cc2)[nH]1 127.7, S-H in S (hydrogen sulfide) 90.9
Formed: C-S in O=[N+]([O-])c1ccc(S)cc1 88.4, C-H in COCc1ccc[nH]1 119.6
ΔH = 218.6 - 208.0 = 10.6 kcal/mol